# Effects of one substituent (calculated, gas phase, 298.15 K, machine-learned potential, ±2 kJ/mol)

## Bond dissociation enthalpy

substituent: molecule, product, bond dissociation enthalpy (kJ/mol)
cyclopropyl: Cc1c[nH]c2cc(C3CC3)ccc12, Cc1c[nH]c2cc(C3CC3)c[c]c12 + [H], 472
methylthio: CSc1ccc2c(C)c[nH]c2c1, CSc1c[c]c2c(C)c[nH]c2c1 + [H], 472
vinyl: C=Cc1ccc2c(C)c[nH]c2c1, C=Cc1c[c]c2c(C)c[nH]c2c1 + [H], 473
hydroxy: Cc1c[nH]c2cc(O)ccc12, Cc1c[nH]c2cc(O)c[c]c12 + [H], 473
methoxycarbonyl: COC(=O)c1ccc2c(C)c[nH]c2c1, COC(=O)c1c[c]c2c(C)c[nH]c2c1 + [H], 474

H: FC(F)(F)c1cccc2ccccc12, FC(F)(F)c1cccc2c[c]ccc12 + [H], 473
hydroxymethyl: OCc1ccc2cccc(C(F)(F)F)c2c1, OCc1[c]cc2cccc(C(F)(F)F)c2c1 + [H], 476
methoxy: COc1ccc2cccc(C(F)(F)F)c2c1, COc1[c]cc2cccc(C(F)(F)F)c2c1 + [H], 480
carboxy: O=C(O)c1ccc2cccc(C(F)(F)F)c2c1, O=C(O)c1[c]cc2cccc(C(F)(F)F)c2c1 + [H], 480
formyl: O=Cc1ccc2cccc(C(F)(F)F)c2c1, O=Cc1[c]cc2cccc(C(F)(F)F)c2c1 + [H], 481

## Proton affinity

substituent: molecule, product, proton affinity (kJ/mol)
H: COC(C)(N)C#N, COC(C)([NH3+])C#N, 849
isopropyl: COC(N)(C#N)CC(C)C, COC([NH3+])(C#N)CC(C)C, 864
fluoromethyl: COC(N)(C#N)CCF, COC([NH3+])(C#N)CCF, 870
isopropenyl: C=C(C)CC(N)(C#N)OC, C=C(C)CC([NH3+])(C#N)OC, 874
amino: COC(N)(C#N)CN, COC([NH3+])(C#N)CN, 886